# Calculated bond strengths (isolated molecules, 298.15 K, some bonds left out, machine-learned potential, ±0.02 eV)

## CS(=O)(=O)CCCCl

bond,radicals formed,bond dissociation enthalpy (eV)
C-S,[CH3] (methyl radical) + O=[S](=O)CCCCl,3.120
C-S,C[S](=O)=O + [CH2]CCCl,3.142
C-C,[CH2]S(C)(=O)=O + [CH2]CCl,4.014
C-C,[CH2]CS(C)(=O)=O + [CH2]Cl,3.812
C-Cl,[CH2]CCS(C)(=O)=O + [Cl] (chlorine atom),3.699
C-H,[CH2]S(=O)(=O)CCCCl + [H] (hydrogen atom),4.541
C-H,CS(=O)(=O)[CH]CCCl + [H] (hydrogen atom),4.380
C-H,CS(=O)(=O)C[CH]CCl + [H] (hydrogen atom),4.239
C-H,CS(=O)(=O)CC[CH]Cl + [H] (hydrogen atom),4.256

## COOCC#N

bond,radicals formed,bond dissociation enthalpy (eV)
C-O,[CH3] (methyl radical) + N#CCO[O],3.091
O-O,C[O] (methoxy radical) + N#CC[O],1.762
C-O,CO[O] + [CH2]C#N,2.510
C-H,COO[CH]C#N + [H] (hydrogen atom),3.915

## COC1C(N)C1CCO

bond,radicals formed,bond dissociation enthalpy (eV)
C-O,C[O] (methoxy radical) + NC1[CH]C1CCO,4.089
C-N,COC1[CH]C1CCO + [NH2] (amino radical),4.134
C-C,COC1[CH]C1N + [CH2]CO,4.407
C-C,[CH2]C1C(N)C1OC + [CH2]O,3.672
C-O,[CH2]CC1C(N)C1OC + [OH] (hydroxyl radical),4.173
C-H,[CH2]OC1C(N)C1CCO + [H] (hydrogen atom),4.259
C-H,CO[C]1C(N)C1CCO + [H] (hydrogen atom),4.479
C-H,COC1[C](N)C1CCO + [H] (hydrogen atom),4.304
N-H,COC1C([NH])C1CCO + [H] (hydrogen atom),4.157
C-H,COC1[C](CCO)C1N + [H] (hydrogen atom),4.562
C-H,COC1C(N)C1[CH]CO + [H] (hydrogen atom),4.159
C-H,COC1C(N)C1C[CH]O + [H] (hydrogen atom),4.046
O-H,COC1C(N)C1CC[O] + [H] (hydrogen atom),4.586

## C=CCC(=O)OO

bond,radicals formed,bond dissociation enthalpy (eV)
C-C,[CH]=C (vinyl radical) + [CH2]C(=O)OO,4.179
C-O,C=CC[C]=O + [O]O,3.570
O-O,C=CCC([O])=O + [OH] (hydroxyl radical),2.000
C-H,[CH]=CCC(=O)OO + [H] (hydrogen atom),4.837
C-H,C=[C]CC(=O)OO + [H] (hydrogen atom),4.748
C-H,C=C[CH]C(=O)OO + [H] (hydrogen atom),3.532
O-H,C=CCC(=O)O[O] + [H] (hydrogen atom),4.194

## CCC(CCN)CCN

bond,radicals formed,bond dissociation enthalpy (eV)
C-C,[CH3] (methyl radical) + [CH2]C(CCN)CCN,3.818
C-C,[CH2]C (ethyl radical) + NCC[CH]CCN,3.693
C-C,CC[CH]CCN + [CH2]CN,3.720
C-C,[CH2]C(CC)CCN + [CH2]N,3.495
C-N,[CH2]CC(CC)CCN + [NH2] (amino radical),3.673
C-H,[CH2]CC(CCN)CCN + [H] (hydrogen atom),4.322
C-H,C[CH]C(CCN)CCN + [H] (hydrogen atom),4.258
C-H,CC[C](CCN)CCN + [H] (hydrogen atom),4.087
C-H,CCC([CH]CN)CCN + [H] (hydrogen atom),4.273
C-H,CCC(C[CH]N)CCN + [H] (hydrogen atom),3.965
N-H,CCC(CC[NH])CCN + [H] (hydrogen atom),4.302

## N#CC#CCF

bond,radicals formed,bond dissociation enthalpy (eV)
C-C,[C]#N + [C]#CCF,6.590
C-C,[C]#CC#N + [CH2]F,5.425
C-F,[CH2]C#CC#N + [F] (fluorine atom),4.089
C-H,N#CC#C[CH]F + [H] (hydrogen atom),3.791

## C=C(Cl)C=CC#CC

bond,radicals formed,bond dissociation enthalpy (eV)
C-Cl,C=[C]C=CC#CC + [Cl] (chlorine atom),3.552
C-C,C=[C]Cl + [CH]=CC#CC,5.083
C-C,[CH]=CC(=C)Cl + [C]#CC,6.069
C-C,[C]#CC=CC(=C)Cl + [CH3] (methyl radical),5.317
C-H,[CH]=C(Cl)C=CC#CC + [H] (hydrogen atom),4.895
C-H,C=C(Cl)[C]=CC#CC + [H] (hydrogen atom),4.665
C-H,C=C(Cl)C=[C]C#CC + [H] (hydrogen atom),4.418
C-H,[CH2]C#CC=CC(=C)Cl + [H] (hydrogen atom),3.740

## COC(=O)CC(O)S

bond,radicals formed,bond dissociation enthalpy (eV)
C-O,[CH3] (methyl radical) + [O]C(=O)CC(O)S,3.893
C-O,C[O] (methoxy radical) + O=[C]CC(O)S,4.424
C-C,CO[C]=O + [CH2]C(O)S,4.072
C-C,[CH2]C(=O)OC + O[CH]S,3.527
C-O,COC(=O)C[CH]S + [OH] (hydroxyl radical),4.010
C-S,COC(=O)C[CH]O + [SH] (sulfanyl radical),3.069
C-H,[CH2]OC(=O)CC(O)S + [H] (hydrogen atom),4.342
C-H,COC(=O)[CH]C(O)S + [H] (hydrogen atom),4.140
C-H,COC(=O)C[C](O)S + [H] (hydrogen atom),3.984
O-H,COC(=O)CC([O])S + [H] (hydrogen atom),4.569
S-H,COC(=O)CC(O)[S] + [H] (hydrogen atom),3.817